Electron affinities of radicals (calculated, gas phase, 298.15 K, ±0.4 kcal/mol)

| radical | anion | electron affinity (kcal/mol) |
| --- | --- | --- |
| CC([NH])(N)C#N | CC([NH-])(N)C#N | 43.8 |